Computed geometry and vibrations (isolated molecules, Å, at the energy minimum)

O=C(O)[C@H]1O[C@@H]2CCCN[C@]23SCCC[C@H]13, C11H17NO3S

33
O=C(O)[C@H]1O[C@@H]2CCCN[C@]23SCCC[C@H]13 C11H17NO3S
H -3.29 0.90 1.13
S 0.50 -1.73 -0.56
H 2.76 -1.30 0.15
H 2.45 -1.69 2.61
C 0.98 0.66 -2.57
H -0.70 1.92 -2.97
H 0.78 -2.12 2.33
C -1.19 0.43 -0.78
H 0.06 1.52 1.18
H 2.08 0.81 -0.84
C -1.47 0.06 -2.21
H -1.28 1.52 -0.69
C 0.23 0.10 -0.36
H -0.53 0.58 -4.09
O -3.17 1.24 2.03
C -2.02 0.71 2.46
H -2.49 0.33 -2.49
C -1.28 -0.14 1.44
O -2.01 -0.19 0.20
H 2.12 0.58 1.82
C 1.24 -0.02 2.06
H -1.22 -1.16 1.84
H 2.21 -2.94 0.47
H -1.35 -1.01 -2.36
C 1.93 -1.89 0.54
C -0.46 0.86 -3.04
O -1.58 0.90 3.57
C 0.12 0.43 1.13
H 1.29 -0.37 -2.81
H 1.64 1.34 -3.10
C 1.59 -1.49 1.96
H 0.96 0.24 3.08
N 1.11 0.93 -1.13

Vibrational wavenumbers, cm⁻¹: 52, 68, 114, 128, 157, 171, 214, 239, 261, 306, 325, 336, 361, 404, 417, 448, 480, 503, 528, 563, 603, 633, 641, 673, 702, 741, 757, 781, 834, 848, 864, 876, 910, 921, 929, 969, 985, 995, 1030, 1045, 1072, 1089, 1101, 1106, 1127, 1170, 1178, 1184, 1193, 1207, 1229, 1237, 1251, 1271, 1294, 1305, 1313, 1324, 1344, 1347, 1369, 1378, 1381, 1384, 1398, 1411, 1416, 1445, 1472, 1478, 1490, 1490, 1500, 1503, 1513, 1840, 2981, 3006, 3020, 3027, 3035, 3039, 3044, 3055, 3084, 3092, 3096, 3096, 3099, 3105, 3108, 3524, 3649
Zero-point energy: 176.8 kcal/mol
Entropy at 298.15 K (vibrations below 60 cm^-1 counted as 60): 482.8 J/(mol K)
Rotational constants (GHz): 0.687, 0.468, 0.337

O=C(Nc1cc2cnoc2nn1)[C@H]1CSC[C@H]1C(F)F, C11H10F2N4O2S

30
O=C(Nc1cc2cnoc2nn1)[C@H]1CSC[C@H]1C(F)F C11H10F2N4O2S
N -0.57 2.56 2.74
H -1.00 1.01 -2.17
C -0.74 -1.81 -1.30
H -0.87 -1.75 -3.42
N -0.87 1.68 1.80
C 1.22 0.47 2.07
H -1.47 0.18 0.13
F 0.96 -0.28 -4.23
C -2.25 -1.89 -1.09
N 2.32 2.75 4.67
H 1.57 -1.53 -2.81
C 0.60 2.39 3.31
C 0.88 -0.70 -2.94
C -1.48 0.16 -2.64
H -0.32 -2.81 -1.38
H -1.77 0.43 -3.65
C 1.54 1.40 3.04
H 3.54 1.20 4.11
O 1.06 3.21 4.29
F 1.31 0.32 -2.16
S -2.96 -0.31 -1.67
O 1.13 -1.62 0.16
H 1.86 -0.34 1.76
H -2.53 -2.04 -0.05
H -2.66 -2.71 -1.68
C -0.56 -1.06 -2.63
C -0.03 0.68 1.48
N -0.56 -0.12 0.47
C 2.60 1.70 3.95
C 0.04 -1.18 -0.15

Vibrational wavenumbers, cm⁻¹: 23, 27, 61, 67, 91, 110, 118, 140, 176, 188, 236, 239, 256, 317, 332, 364, 387, 455, 459, 483, 509, 559, 601, 603, 632, 672, 676, 687, 728, 749, 784, 793, 794, 823, 853, 867, 880, 903, 912, 934, 936, 948, 964, 995, 1032, 1044, 1100, 1112, 1145, 1159, 1168, 1180, 1194, 1236, 1244, 1265, 1275, 1277, 1294, 1306, 1320, 1365, 1370, 1398, 1408, 1425, 1469, 1497, 1509, 1530, 1573, 1626, 1654, 1739, 3060, 3070, 3087, 3090, 3109, 3126, 3146, 3254, 3256, 3458
Zero-point energy: 135.7 kcal/mol
Entropy at 298.15 K (vibrations below 60 cm^-1 counted as 60): 550.8 J/(mol K)
Rotational constants (GHz): 0.629, 0.168, 0.152

O=C(Nc1cc2cnoc2nn1)[C@H]1CSC[C@@H]1C(F)F, C11H10F2N4O2S

30
O=C(Nc1cc2cnoc2nn1)[C@H]1CSC[C@@H]1C(F)F C11H10F2N4O2S
C -1.89 -0.63 0.53
H -2.06 1.38 -0.24
C -5.07 1.35 0.45
C -2.57 0.55 0.21
N -6.12 0.74 0.93
H 1.40 -0.53 -2.59
C -4.41 -0.65 1.11
H 4.84 0.58 -1.29
H -0.20 -1.75 0.57
N -3.73 -1.75 1.40
C 2.84 0.53 -0.42
H 1.97 -1.29 0.30
H 2.09 1.73 1.23
O -5.73 -0.53 1.36
H 4.60 -0.68 -0.06
S 3.65 -1.33 -2.18
H 2.56 1.32 -1.13
C -3.91 0.51 0.53
C 1.87 -1.18 -1.85
N -2.44 -1.72 1.09
N -0.52 -0.83 0.29
C 1.76 -0.54 -0.46
C 4.13 -0.14 -0.88
H 1.41 -2.16 -1.89
H -5.17 2.35 0.07
O 0.09 1.17 -0.60
C 2.97 1.18 0.93
F 4.03 2.04 0.94
F 3.22 0.24 1.89
C 0.37 0.04 -0.26

Vibrational wavenumbers, cm⁻¹: 8, 27, 52, 55, 67, 98, 104, 136, 148, 190, 212, 239, 242, 298, 326, 364, 400, 454, 458, 470, 491, 549, 562, 600, 614, 651, 675, 682, 714, 749, 786, 791, 795, 817, 841, 878, 880, 909, 912, 934, 935, 947, 994, 1006, 1033, 1058, 1093, 1115, 1148, 1156, 1170, 1185, 1203, 1232, 1236, 1242, 1274, 1277, 1290, 1304, 1334, 1376, 1389, 1406, 1408, 1434, 1469, 1497, 1508, 1528, 1552, 1625, 1654, 1743, 3058, 3064, 3079, 3085, 3110, 3126, 3145, 3255, 3257, 3608
Zero-point energy: 135.5 kcal/mol
Entropy at 298.15 K (vibrations below 60 cm^-1 counted as 60): 562.1 J/(mol K)
Rotational constants (GHz): 0.737, 0.126, 0.119

C#Cc1c(OC(C)=O)cccc1C(N)=O, C11H9NO3

24
C#Cc1c(OC(C)=O)cccc1C(N)=O C11H9NO3
C 1.09 0.77 1.85
O -0.27 2.45 -0.87
H -2.09 -1.88 -1.03
C -0.35 -0.89 -2.45
C 1.71 2.69 -2.23
H 1.92 1.90 -2.95
H 2.66 3.02 -1.82
C -0.08 -0.52 0.14
C -0.45 -0.96 2.49
C -0.24 -0.75 -1.26
C -1.73 -2.36 0.95
H -2.99 -3.21 -0.37
C 0.44 0.04 2.84
H 0.64 0.26 3.88
H 1.19 3.51 -2.71
N -2.36 -2.44 -0.24
C 0.85 2.13 -1.14
H 1.80 1.55 2.08
H -0.96 -1.54 3.24
H -0.45 -1.03 -3.50
O -1.98 -3.13 1.86
C 0.83 0.48 0.52
O 1.54 1.16 -0.46
C -0.73 -1.25 1.16

Vibrational wavenumbers, cm⁻¹: 30, 50, 59, 60, 93, 121, 165, 173, 233, 264, 302, 308, 373, 376, 393, 435, 498, 505, 559, 566, 588, 595, 622, 627, 655, 674, 707, 748, 773, 808, 829, 893, 945, 962, 1008, 1034, 1069, 1085, 1121, 1174, 1191, 1222, 1240, 1276, 1309, 1394, 1409, 1476, 1480, 1486, 1502, 1613, 1636, 1648, 1746, 1831, 2159, 3066, 3142, 3184, 3200, 3215, 3226, 3455, 3592, 3731
Zero-point energy: 111.4 kcal/mol
Entropy at 298.15 K (vibrations below 60 cm^-1 counted as 60): 503.9 J/(mol K)
Rotational constants (GHz): 1.085, 0.452, 0.345

C/C(=C\N)C1CC1, C6H11N

18
C/C(=C\N)C1CC1 C6H11N
H 0.14 -0.27 -2.35
H 0.61 1.49 1.63
H 0.77 -0.11 2.33
C -0.23 -0.09 0.44
C -1.47 -0.14 -0.07
H 2.91 0.13 -1.02
C 0.93 -0.64 -0.31
H 1.55 1.34 -1.09
H 1.45 -1.45 0.19
C 1.84 0.30 -1.05
H -0.78 0.72 2.38
H -3.46 -0.09 0.29
C 0.98 -0.67 -1.80
H -1.63 -0.61 -1.03
C 0.10 0.53 1.77
N -2.62 0.43 0.48
H 1.46 -1.52 -2.27
H -2.56 0.65 1.46

Vibrational wavenumbers, cm⁻¹: 60, 83, 166, 202, 264, 304, 390, 448, 493, 564, 679, 745, 799, 834, 889, 913, 935, 1011, 1046, 1048, 1079, 1091, 1121, 1137, 1203, 1209, 1231, 1284, 1383, 1417, 1430, 1469, 1485, 1501, 1514, 1656, 1746, 3024, 3082, 3108, 3126, 3141, 3153, 3188, 3229, 3243, 3561, 3662
Zero-point energy: 100.6 kcal/mol
Entropy at 298.15 K (vibrations below 60 cm^-1 counted as 60): 369.8 J/(mol K)
Rotational constants (GHz): 4.676, 1.769, 1.403

OCCCc1c[nH]cc1C(F)(F)F, C8H10F3NO

23
OCCCc1c[nH]cc1C(F)(F)F C8H10F3NO
C 2.40 0.63 -0.58
H -1.79 0.73 -0.19
C -0.81 0.30 -0.40
C -1.93 -1.54 -1.73
C 0.14 0.64 0.70
C 1.56 0.75 0.63
O -3.21 -1.04 -1.38
C -0.97 -1.21 -0.60
H -0.47 0.75 -1.34
C 2.04 1.05 1.88
H -0.00 -1.66 -0.82
H -1.35 -1.66 0.32
H -3.81 -1.21 -2.10
N 0.97 1.11 2.72
H -1.58 -1.08 -2.66
H 1.01 1.32 3.70
H -1.15 0.88 2.50
H -1.97 -2.62 -1.88
F 2.25 -0.56 -1.19
H 3.04 1.21 2.22
F 2.10 1.56 -1.51
F 3.70 0.76 -0.30
C -0.19 0.87 2.01

Vibrational wavenumbers, cm⁻¹: 29, 39, 63, 106, 132, 143, 165, 239, 277, 294, 322, 387, 428, 439, 482, 499, 568, 590, 643, 692, 720, 752, 770, 799, 818, 902, 913, 934, 1046, 1062, 1089, 1096, 1114, 1151, 1156, 1167, 1182, 1244, 1257, 1279, 1298, 1332, 1338, 1394, 1402, 1441, 1455, 1484, 1490, 1507, 1528, 1580, 1628, 3003, 3038, 3046, 3057, 3091, 3112, 3264, 3282, 3695, 3859
Zero-point energy: 112.0 kcal/mol
Entropy at 298.15 K (vibrations below 60 cm^-1 counted as 60): 470.2 J/(mol K)
Rotational constants (GHz): 1.111, 0.518, 0.390